Geometry (calculated, gas phase, Å, at the energy minimum)

CO[C@@H]1[C@@H]2[C@H]([C@H](/N=N\c3ccccc3)C[C@@H]1C)N(P(C)C)N[C@H]2Cl, C17H26ClN4OP

Rotational constants (GHz): 0.245, 0.181, 0.146

50
CO[C@@H]1[C@@H]2[C@H]([C@H](/N=N\c3ccccc3)C[C@@H]1C)N(P(C)C)N[C@H]2Cl C17H26ClN4OP
C -3.8780 -1.1660 -2.2435
O -2.8413 -1.6806 -1.4352
C -2.5467 -0.8597 -0.3155
C -1.6192 0.2700 -0.7490
C -0.1652 -0.1291 -1.0051
C 0.3804 -1.0568 0.0748
N 1.6839 -1.5426 -0.4058
N 2.7300 -1.2686 0.2069
C 2.6926 -0.4861 1.4171
C 2.8633 0.8937 1.3537
C 2.9038 1.6306 2.5325
C 2.7907 0.9946 3.7658
C 2.6474 -0.3877 3.8176
C 2.6056 -1.1340 2.6444
C -0.5480 -2.2431 0.2926
C -1.9183 -1.7512 0.7528
C -2.8379 -2.9047 1.1251
N 0.5526 1.1548 -0.9718
P 0.5311 1.9984 -2.5277
C 1.8988 1.0546 -3.2966
C 1.4681 3.4784 -2.0179
N -0.1246 1.9427 0.0284
C -1.4545 1.4176 0.2471
Cl -2.7347 2.6655 -0.0227
H -4.0268 -1.8708 -3.0562
H -4.8054 -1.0709 -1.6716
H -3.6267 -0.1891 -2.6644
H -3.4806 -0.4326 0.0743
H -2.0025 0.7092 -1.6703
H -0.0410 -0.6090 -1.9769
H 0.4746 -0.4996 1.0108
H 2.9398 1.3726 0.3878
H 3.0279 2.7037 2.4866
H 2.8255 1.5712 4.6788
H 2.5709 -0.8891 4.7721
H 2.5039 -2.2104 2.6739
H -0.1202 -2.9081 1.0455
H -0.6460 -2.8131 -0.6333
H -1.7714 -1.1272 1.6421
H -3.8136 -2.5386 1.4464
H -2.4096 -3.4868 1.9405
H -2.9873 -3.5619 0.2710
H 2.1808 1.5542 -4.2241
H 2.7611 1.0020 -2.6311
H 1.5811 0.0436 -3.5465
H 0.8414 4.1132 -1.3969
H 1.7456 4.0305 -2.9162
H 2.3702 3.2021 -1.4699
H 0.4272 1.8922 0.8759
H -1.5992 1.1219 1.2836

CO[C@@H]1[C@@H](C(=O)Nc2cc(CO)c3conc3c2)C[C@@H]1C, C15H18N2O4

Rotational constants (GHz): 0.634, 0.140, 0.118

39
CO[C@@H]1[C@@H](C(=O)Nc2cc(CO)c3conc3c2)C[C@@H]1C C15H18N2O4
C -3.3540 1.7706 0.1475
O -2.2105 1.5059 0.9381
C -1.1553 2.3820 0.6446
C 0.1427 2.0725 1.3961
C 1.1303 1.1779 0.6974
O 2.2626 1.5112 0.4144
N 0.5816 -0.0458 0.3952
C 1.1689 -1.1125 -0.2949
C 0.3058 -2.2612 -0.4594
C 0.7009 -3.3939 -1.0982
C -0.1789 -4.6037 -1.2063
O -0.2012 -5.1526 -2.5149
C 2.0232 -3.3994 -1.6372
C 2.7928 -4.2773 -2.3460
O 3.9899 -3.7361 -2.5792
N 4.0594 -2.4552 -2.0306
C 2.8764 -2.2659 -1.4721
C 2.4454 -1.0948 -0.7823
C 0.3983 3.5872 1.4727
C -1.1186 3.8186 1.2307
C -1.9072 3.9715 2.5175
H -3.7173 2.7883 0.3075
H -3.1311 1.6389 -0.9149
H -4.1234 1.0653 0.4466
H -0.9763 2.4082 -0.4377
H -0.1059 1.6572 2.3738
H -0.3873 -0.1567 0.6524
H -0.6918 -2.2109 -0.0369
H -1.1859 -4.3589 -0.8588
H 0.2101 -5.3996 -0.5711
H -0.4912 -4.4667 -3.1204
H 2.6237 -5.2624 -2.7416
H 3.0899 -0.2426 -0.6580
H 1.0197 3.9158 0.6429
H 0.8062 3.9706 2.4045
H -1.3697 4.6124 0.5289
H -1.6634 3.1832 3.2293
H -1.6781 4.9293 2.9835
H -2.9808 3.9299 2.3373

CO[C@@H]1[C@@H](C)C[C@H]1C(=O)Nc1cc(CO)c2conc2c1, C15H18N2O4

Rotational constants (GHz): 0.560, 0.147, 0.121

39
CO[C@@H]1[C@@H](C)C[C@H]1C(=O)Nc1cc(CO)c2conc2c1 C15H18N2O4
C -1.3624 -2.4936 2.4982
O -1.5276 -2.0054 1.1800
C -2.2572 -0.8082 1.1419
C -3.7904 -0.7807 1.3354
C -4.3652 -0.3999 2.6811
C -3.8316 0.2651 0.1900
C -2.4600 -0.2523 -0.2689
C -1.4215 0.7004 -0.7952
O -1.6733 1.8107 -1.2163
N -0.1590 0.1621 -0.7235
C 1.0548 0.7446 -1.1028
C 2.2092 -0.0970 -0.8744
C 3.4718 0.2930 -1.1831
C 4.6796 -0.5689 -0.9391
O 4.3716 -1.9020 -0.5921
C 3.6234 1.5950 -1.7518
C 4.6625 2.3617 -2.1950
O 4.2022 3.5339 -2.6389
N 2.8155 3.5890 -2.5046
C 2.4815 2.4258 -1.9733
C 1.1637 1.9946 -1.6433
H -2.3235 -2.7652 2.9395
H -0.8791 -1.7456 3.1329
H -0.7339 -3.3768 2.4388
H -1.7874 -0.0577 1.7938
H -4.1967 -1.7292 0.9777
H -4.1992 -1.1770 3.4272
H -5.4395 -0.2296 2.6100
H -3.9066 0.5210 3.0438
H -4.6508 0.2096 -0.5198
H -3.7518 1.2826 0.5707
H -2.5704 -1.0936 -0.9560
H -0.1044 -0.7542 -0.3043
H 2.0552 -1.0714 -0.4280
H 5.2492 -0.1651 -0.1015
H 5.3302 -0.5309 -1.8190
H 3.9883 -2.3282 -1.3613
H 5.7274 2.2223 -2.2563
H 0.3055 2.6208 -1.8123

CO[C@@H]1[C@@H](C)CCCC[C@H]1OC(F)(F)F, C10H17F3O2

Rotational constants (GHz): 0.881, 0.432, 0.318

32
CO[C@@H]1[C@@H](C)CCCC[C@H]1OC(F)(F)F C10H17F3O2
C 2.8756 -0.9323 0.4849
O 1.4980 -1.0964 0.7507
C 0.6764 -0.0630 0.2322
C -0.1085 0.5934 1.3728
C 0.8610 1.0025 2.4771
C -0.8838 1.8230 0.8820
C -2.3040 1.5592 0.3875
C -2.4476 0.3352 -0.5157
C -1.2812 0.1277 -1.4806
C -0.1664 -0.6996 -0.8652
O 0.7842 -1.0330 -1.9159
C 0.7246 -2.2756 -2.3935
F 1.5912 -2.3809 -3.3891
F -0.4913 -2.5957 -2.8660
F 1.0258 -3.2052 -1.4825
H 3.3803 -1.8034 0.8933
H 3.0686 -0.8754 -0.5877
H 3.2677 -0.0329 0.9685
H 1.3018 0.7098 -0.2328
H -0.8047 -0.1457 1.7823
H 1.5476 1.7704 2.1125
H 1.4444 0.1562 2.8300
H 0.3130 1.4234 3.3194
H -0.9373 2.5504 1.6938
H -0.2995 2.3070 0.0939
H -2.9689 1.4419 1.2455
H -2.6494 2.4450 -0.1495
H -2.5579 -0.5654 0.0937
H -3.3740 0.4237 -1.0828
H -1.6241 -0.4171 -2.3586
H -0.8845 1.0809 -1.8368
H -0.5769 -1.6279 -0.4633